Reaction thermochemistry, calculated (isolated molecules, 298.15 K, ±0.5 kcal/mol)

reaction,type,ΔH (kcal/mol),Gibbs energy of reaction (kcal/mol),log10 K
C=CC(Cl)SC + Cl -> C=CCSC + ClCl,reverse of the chlorination of a saturated carbon,28.0,27.3,-20.0
C=C + CCSC -> C=CCSC + C,reverse of the exchange of groups with methane,-6.1,-5.1,3.8
C=CCS(C)=O + O -> C=CCSC + OO,reverse of the oxidation of the sulfur atom with hydrogen peroxide,51.8,50.3,-36.9
CSCCCO -> C=CCSC + O,reverse of the addition of water to the C=C bond,8.8,-2.9,2.1
O=[N+]([O-])CCCO -> C=CC[N+](=O)[O-] + O,reverse of the addition of water to the C=C bond,10.8,-0.4,0.3
CC(O)C[N+](=O)[O-] -> C=CC[N+](=O)[O-] + O,reverse of the addition of water to the C=C bond,14.9,3.1,-2.3
O=[N+]([O-])CCCCl -> C=CC[N+](=O)[O-] + Cl,reverse of the addition of hydrogen chloride to the C=C bond,16.2,5.3,-3.9
CCC[N+](=O)[O-] -> C=CC[N+](=O)[O-] + [H][H],reverse of the hydrogenation of the C=C bond,32.4,23.5,-17.3